**Bond dissociation enthalpy by substituent (computed, isolated molecules, 298.15 K, ±2 kJ/mol)**

substituent	molecule	product	bond dissociation enthalpy (kJ/mol)
tert-butyl	CC(C)(C)c1cnc(F)cn1	CC(C)(C)c1cnc(F)[c]n1 + [H]	449
dimethylamino	CN(C)c1cnc(F)cn1	CN(C)c1cnc(F)[c]n1 + [H]	451
aminomethyl	NCc1cnc(F)cn1	NCc1cnc(F)[c]n1 + [H]	451
ethyl	CCc1cnc(F)cn1	CCc1cnc(F)[c]n1 + [H]	451
cyclopropyl	Fc1cnc(C2CC2)cn1	Fc1[c]nc(C2CC2)cn1 + [H]	452
benzyl	Fc1cnc(Cc2ccccc2)cn1	Fc1[c]nc(Cc2ccccc2)cn1 + [H]	452
methoxycarbonyl	COC(=O)c1cnc(F)cn1	COC(=O)c1cnc(F)[c]n1 + [H]	454
acetyl	CC(=O)c1cnc(F)cn1	CC(=O)c1cnc(F)[c]n1 + [H]	455
methylthio	CSc1cnc(F)cn1	CSc1cnc(F)[c]n1 + [H]	455
formyl	O=Cc1cnc(F)cn1	O=Cc1cnc(F)[c]n1 + [H]	457
chloro	Fc1cnc(Cl)cn1	Fc1[c]nc(Cl)cn1 + [H]	458
carboxy	O=C(O)c1cnc(F)cn1	O=C(O)c1cnc(F)[c]n1 + [H]	461

substituent	molecule	product	bond dissociation enthalpy (kJ/mol)
dimethylamino	CN(C)C(CO)NC(=O)c1ccccc1	CN(C)C(CO)N[C]=O + [c]1ccccc1	423
methoxy	COC(CO)NC(=O)c1ccccc1	COC(CO)N[C]=O + [c]1ccccc1	424
phenyl	O=C(NC(CO)c1ccccc1)c1ccccc1	O=[C]NC(CO)c1ccccc1 + [c]1ccccc1	425
amino	NC(CO)NC(=O)c1ccccc1	NC(CO)N[C]=O + [c]1ccccc1	425
fluoro	O=C(NC(F)CO)c1ccccc1	O=[C]NC(F)CO + [c]1ccccc1	426
methylthio	CSC(CO)NC(=O)c1ccccc1	CSC(CO)N[C]=O + [c]1ccccc1	426
ethynyl	C#CC(CO)NC(=O)c1ccccc1	C#CC(CO)N[C]=O + [c]1ccccc1	427
cyclopropyl	O=C(NC(CO)C1CC1)c1ccccc1	O=[C]NC(CO)C1CC1 + [c]1ccccc1	428
trifluoromethyl	O=C(NC(CO)C(F)(F)F)c1ccccc1	O=[C]NC(CO)C(F)(F)F + [c]1ccccc1	429
cyano	N#CC(CO)NC(=O)c1ccccc1	N#CC(CO)N[C]=O + [c]1ccccc1	429
acetyl	CC(=O)C(CO)NC(=O)c1ccccc1	CC(=O)C(CO)N[C]=O + [c]1ccccc1	429
hydroxy	O=C(NC(O)CO)c1ccccc1	O=[C]NC(O)CO + [c]1ccccc1	433

substituent	molecule	product	bond dissociation enthalpy (kJ/mol)
hydroxy	O=Cc1cccc(NCO)c1	O=Cc1[c]c(NCO)ccc1 + [H]	475
phenyl	O=Cc1cccc(NCc2ccccc2)c1	O=Cc1[c]c(NCc2ccccc2)ccc1 + [H]	475
mercapto	O=Cc1cccc(NCS)c1	O=Cc1[c]c(NCS)ccc1 + [H]	476
acetamido	CC(=O)NCNc1cccc(C=O)c1	CC(=O)NCNc1[c]c(C=O)ccc1 + [H]	476
vinyl	C=CCNc1cccc(C=O)c1	C=CCNc1[c]c(C=O)ccc1 + [H]	476
hydroxymethyl	O=Cc1cccc(NCCO)c1	O=Cc1[c]c(NCCO)ccc1 + [H]	477
cyclopropyl	O=Cc1cccc(NCC2CC2)c1	O=Cc1[c]c(NCC2CC2)ccc1 + [H]	477
methylsulfonyl	CS(=O)(=O)CNc1cccc(C=O)c1	CS(=O)(=O)CNc1[c]c(C=O)ccc1 + [H]	477
methyl	CCNc1cccc(C=O)c1	CCNc1[c]c(C=O)ccc1 + [H]	478
acetyl	CC(=O)CNc1cccc(C=O)c1	CC(=O)CNc1[c]c(C=O)ccc1 + [H]	479
nitro	O=Cc1cccc(NC[N+](=O)[O-])c1	O=Cc1[c]c(NC[N+](=O)[O-])ccc1 + [H]	480
carboxy	O=Cc1cccc(NCC(=O)O)c1	O=Cc1[c]c(NCC(=O)O)ccc1 + [H]	482